Bonds broken and formed (computed, isolated molecules, 298.15 K, bond dissociation enthalpies in kcal/mol, from a machine-learned potential, ±0.5 kcal/mol)

CC#CC1CC1C=CCC + O (water) -> CO (methanol) + C#CC1CC1C=CCC
Broken: C-C in CC#CC1CC1C=CCC 122.7, O-H in O (water) 118.6
Formed: C-O in CO (methanol) 91.8, C-H in C#CC1CC1C=CCC 129.8
ΔH = 241.3 - 221.6 = 19.7 kcal/mol